**Conformers, calculated (isolated molecules, atoms numbered as in the SMILES, hydrogens last, from a machine-learned potential, ±0.1 kcal/mol)**

C#C[C@@H]1CC[C@H]1NC(C)=O

conformer,shape,energy above the lowest (kcal/mol)
1,C5-C6-N7-C8 56°; C6-N7-C8-C9 175°,0.00
2,C5-C6-N7-C8 -120°; C6-N7-C8-C9 -180°,0.62
3,C5-C6-N7-C8 -124°; C6-N7-C8-C9 -178°,0.63
4,C5-C6-N7-C8 -160°; C6-N7-C8-C9 8°,1.48
5,C5-C6-N7-C8 172°; C6-N7-C8-C9 175°,2.86

CN([C@@H]1CCCc2cncnc21)[C@@H]1NCC[C@@H]2CCCN[C@@H]21

conformer,shape,energy above the lowest (kcal/mol)
1,C1-N2-C3-C4 -134°; C1-N2-C13-N14 -175°; N2 on C13 equatorial; C18 on C17 equatorial; N21 on C22 axial; C16 on C17 axial; C13 on C22 equatorial,0.00
2,C1-N2-C3-C4 61°; C1-N2-C13-N14 -176°; N2 on C13 equatorial; C18 on C17 equatorial; N21 on C22 axial; C16 on C17 axial; C13 on C22 equatorial,1.87
3,C1-N2-C3-C4 -139°; C1-N2-C13-N14 -174°; N2 on C13 equatorial; C18 on C17 equatorial; N21 on C22 axial; C16 on C17 axial; C13 on C22 equatorial,2.71
4,C1-N2-C3-C4 114°; C1-N2-C13-N14 -39°; N2 on C13 equatorial; C18 on C17 equatorial; N21 on C22 axial; C16 on C17 axial; C13 on C22 equatorial,3.20
5,C1-N2-C3-C4 53°; C1-N2-C13-N14 -180°; N2 on C13 equatorial; C18 on C17 equatorial; N21 on C22 axial; C16 on C17 axial; C13 on C22 equatorial,3.27